Computed bonds broken and formed (gas phase, 298.15 K, bond dissociation enthalpies in kJ/mol, machine-learned potential, ±2 kJ/mol):

CCc1scnc1F + ammonia (N) → NF + CCc1cncs1: ΔH 210.7 kJ/mol
  broken: F-C in CCc1scnc1F 532.6, N-H in ammonia (N) 448.6
  formed: F-N in NF 291.8, C-H in CCc1cncs1 478.7